Proton affinities, calculated (isolated molecules, 298.15 K, from a machine-learned potential, ±0.6 kcal/mol)

CSc1cccc(C(=O)NCS)c1:

ion formed,atom,proton affinity (kcal/mol)
CSc1cccc(C(=[OH+])NCS)c1,O,214.5
C[SH+]c1cccc(C(=O)NCS)c1,S,198.4

CSc1cccc(C(=O)NC[N+](=O)[O-])c1:

ion formed,atom,proton affinity (kcal/mol)
CSc1cccc(C(=[OH+])NC[N+](=O)[O-])c1,O,206.8
C[SH+]c1cccc(C(=O)NC[N+](=O)[O-])c1,S,196.7

Cc1cccc(C(=O)NCC#N)c1:

ion formed,atom,proton affinity (kcal/mol)
Cc1cccc(C(=[OH+])NCC#N)c1,O,208.9

Cc1cccc(C(=O)NCC(C)(C)C)c1:

ion formed,atom,proton affinity (kcal/mol)
Cc1cccc(C(=[OH+])NCC(C)(C)C)c1,O,222.1

Cc1cccc(C(=O)NCC(N)=O)c1:

ion formed,atom,proton affinity (kcal/mol)
Cc1cccc(C(=[OH+])NCC(N)=O)c1,O,221.2

Cc1cccc(C(=O)NCC=O)c1:

ion formed,atom,proton affinity (kcal/mol)
Cc1cccc(C(=[OH+])NCC=O)c1,O,217.3

Cc1cccc(C(=O)NCN(C)C)c1:

ion formed,atom,proton affinity (kcal/mol)
Cc1cccc(C(=O)NC[NH+](C)C)c1,N,235.9

Cc1cccc(C(=O)NCN)c1:

ion formed,atom,proton affinity (kcal/mol)
Cc1cccc(C(=O)NC[NH3+])c1,N,224.1
Cc1cccc(C(=[OH+])NCN)c1,O,220.0